## Computed conformers (gas phase, atoms numbered as in the SMILES, hydrogens last, machine-learned potential, ±0.1 kcal/mol)

### CO[C@H]1C[C@H]1/C=C\C(C)(C)C

| conformer | shape | ΔE (kcal/mol) |
| --- | --- | --- |
| 1 | C1-O2-C3-C4 -153°; C4-C5-C6-C7 -159°; C6-C7-C8-C9 -175° | 0.00 |
| 2 | C1-O2-C3-C4 -154°; C4-C5-C6-C7 -141°; C6-C7-C8-C9 -3° | 0.58 |
| 3 | C1-O2-C3-C4 -154°; C4-C5-C6-C7 -146°; C6-C7-C8-C9 3° | 0.58 |
| 4 | C1-O2-C3-C4 82°; C4-C5-C6-C7 -136°; C6-C7-C8-C9 -65° | 0.98 |
| 5 | C1-O2-C3-C4 80°; C4-C5-C6-C7 -136°; C6-C7-C8-C9 -2° | 1.60 |

### CO[C@H]1C[C@@H]1/C=C/C(C)(C)C

| conformer | shape | ΔE (kcal/mol) |
| --- | --- | --- |
| 1 | C1-O2-C3-C4 -152°; C4-C5-C6-C7 12°; C6-C7-C8-C9 -2° | 0.00 |
| 2 | C1-O2-C3-C4 -153°; C4-C5-C6-C7 5°; C6-C7-C8-C9 -124° | 0.04 |
| 3 | C1-O2-C3-C4 -152°; C4-C5-C6-C7 -100°; C6-C7-C8-C9 -121° | 0.72 |

### C=Cc1sc(NC)c(S(=O)(=O)Nc2cccnc2)c1OC

| conformer | shape | ΔE (kcal/mol) |
| --- | --- | --- |
| 1 | C1-C2-C3-S4 3°; S4-C5-N6-C7 12°; C5-C8-S9-O10 -134°; C8-S9-N12-C13 -51°; S9-N12-C13-C14 106°; hydrogen bond N6-H···O11 1.99 Å | 0.00 |
| 2 | C1-C2-C3-S4 169°; S4-C5-N6-C7 -13°; C5-C8-S9-O10 -4°; C8-S9-N12-C13 53°; S9-N12-C13-C14 70°; hydrogen bond N6-H···O10 2.01 Å | 1.58 |
| 3 | C1-C2-C3-S4 -171°; S4-C5-N6-C7 13°; C5-C8-S9-O10 -133°; C8-S9-N12-C13 -51°; S9-N12-C13-C14 106°; hydrogen bond N6-H···O11 2.00 Å | 1.64 |
| 4 | C1-C2-C3-S4 3°; S4-C5-N6-C7 8°; C5-C8-S9-O10 -146°; C8-S9-N12-C13 -72°; S9-N12-C13-C14 -91°; hydrogen bond N6-H···O11 1.95 Å | 4.03 |
| 5 | C1-C2-C3-S4 -168°; S4-C5-N6-C7 -14°; C5-C8-S9-O10 -147°; C8-S9-N12-C13 61°; S9-N12-C13-C14 74°; hydrogen bond N6-H···O11 1.98 Å | 4.43 |

### COC(=O)[C@H]1Cc2ccccc2[C@]1(C)B(O)O

| conformer | shape | ΔE (kcal/mol) |
| --- | --- | --- |
| 1 | C1-O2-C3-O4 0°; O2-C3-C5-C6 -12°; C12-C13-B15-O16 37°; C13-B15-O16-H31 176°; C13-B15-O17-H32 -4°; hydrogen bond O17-H···O4 1.81 Å | 0.00 |
| 2 | C1-O2-C3-O4 -1°; O2-C3-C5-C6 166°; C12-C13-B15-O16 -170°; C13-B15-O16-H31 6°; C13-B15-O17-H32 -4° | 3.45 |
| 3 | C1-O2-C3-O4 1°; O2-C3-C5-C6 -34°; C12-C13-B15-O16 -175°; C13-B15-O16-H31 0°; C13-B15-O17-H32 -1° | 5.85 |
| 4 | C1-O2-C3-O4 173°; O2-C3-C5-C6 151°; C12-C13-B15-O16 13°; C13-B15-O16-H31 -3°; C13-B15-O17-H32 -178° | 10.60 |

### COC(=O)[C@H]1Cc2ccccc2[C@@]1(C)B(O)O

| conformer | shape | ΔE (kcal/mol) |
| --- | --- | --- |
| 1 | C1-O2-C3-O4 -5°; O2-C3-C5-C6 156°; C12-C13-B15-O16 -169°; C13-B15-O16-H31 -177°; C13-B15-O17-H32 -1° | 0.00 |
| 2 | C1-O2-C3-O4 0°; O2-C3-C5-C6 51°; C12-C13-B15-O16 63°; C13-B15-O16-H31 -179°; C13-B15-O17-H32 -10° | 0.08 |
| 3 | C1-O2-C3-O4 -3°; O2-C3-C5-C6 -153°; C12-C13-B15-O16 -105°; C13-B15-O16-H31 -5°; C13-B15-O17-H32 -177° | 0.95 |
| 4 | C1-O2-C3-O4 1°; O2-C3-C5-C6 59°; C12-C13-B15-O16 62°; C13-B15-O16-H31 -179°; C13-B15-O17-H32 178° | 2.50 |
| 5 | C1-O2-C3-O4 -1°; O2-C3-C5-C6 169°; C12-C13-B15-O16 -154°; C13-B15-O16-H31 2°; C13-B15-O17-H32 176° | 2.61 |

### CS[C@H]1C[C@@H](C#Cc2ccc(F)nc2C(F)(F)F)Cc2[nH]ncc21

| conformer | shape | ΔE (kcal/mol) |
| --- | --- | --- |
| 1 | C1-S2-C3-C4 -69°; N13-C14-C15-F16 -120° | 0.00 |
| 2 | C1-S2-C3-C4 -69°; N13-C14-C15-F16 -120° | 0.64 |
| 3 | C1-S2-C3-C4 69°; N13-C14-C15-F16 121° | 1.09 |
| 4 | C1-S2-C3-C4 70°; N13-C14-C15-F16 -121° | 1.19 |
| 5 | C1-S2-C3-C4 155°; N13-C14-C15-F16 -120° | 2.12 |